**Reaction enthalpies from bond strengths (computed, isolated molecules, 298.15 K, bond dissociation enthalpies in kJ/mol, from a machine-learned potential, ±2 kJ/mol)**

C=CCOC(=O)C(N)CC + OO (hydrogen peroxide) -> C=CCOC(=O)C(N)CO + CO (methanol)
Broken: C-C in C=CCOC(=O)C(N)CC 378.3, O-O in OO (hydrogen peroxide) 209.5
Formed: C-O in C=CCOC(=O)C(N)CO 406.1, C-O in CO (methanol) 384.1
ΔH = 587.8 - 790.2 = -202.4 kJ/mol

CC(=O)C(N)C(=O)OCC(=O)O + ClCl (chlorine) -> NC(C(=O)CCl)C(=O)OCC(=O)O + Cl (hydrogen chloride)
Broken: C-H in CC(=O)C(N)C(=O)OCC(=O)O 408.1, Cl-Cl in ClCl (chlorine) 242.0
Formed: C-Cl in NC(C(=O)CCl)C(=O)OCC(=O)O 316.1, H-Cl in Cl (hydrogen chloride) 431.1
ΔH = 650.1 - 747.2 = -97.1 kJ/mol